Calculated positions (Å), displacements from the relaxed shape (Å), forces (kJ/mol/Å, ±0.9) and work on the way back, half of force times distance (kJ/mol), distorted molecules. Atoms in the order of the SMILES, hydrogens last

C=CCC[C@H](C=O)CCO

24
positions, displacements, forces, work
C -2.484 1.624 -0.984 0.106 0.101 0.059 145.7 -340.4 -86.7 12.0
C -1.832 0.429 -1.434 0.089 -0.068 0.135 -476.0 1100.3 -546.8 95.5
C -1.558 -0.653 -0.768 -0.119 0.036 0.028 615.8 121.0 842.2 22.7
C 0.069 -0.670 -0.825 -0.012 0.186 0.038 -313.7 -1177.3 -502.7 117.2
C 0.789 0.299 -0.365 -0.052 -0.028 -0.111 551.8 649.5 816.9 68.8
C 2.326 0.131 -0.535 0.025 -0.086 0.070 4.3 72.0 -72.6 5.6
O 3.215 0.250 0.290 -0.009 -0.033 0.117 -101.3 -4.1 -119.2 6.4
C 0.473 0.502 1.203 -0.127 -0.048 -0.034 695.5 163.3 19.0 48.4
C 0.716 -0.622 2.125 0.082 0.087 0.033 -243.3 -528.9 -593.4 42.8
O 1.917 -1.338 1.844 0.139 0.175 -0.026 -907.6 -910.2 90.1 143.9
H -2.875 2.233 -1.831 0.041 -0.123 -0.181 45.8 16.9 143.1 13.1
H -2.662 1.697 0.124 0.176 0.151 0.114 -28.4 40.2 -138.0 7.3
H -1.663 0.528 -2.564 0.027 0.020 0.066 -7.8 -70.4 148.7 -4.1
H -1.780 -1.418 -1.268 0.117 0.177 -0.066 -231.5 -645.9 -281.6 61.4
H -1.886 -0.440 0.329 -0.118 0.166 0.088 40.7 -147.1 -165.8 21.9
H 0.476 -1.821 -0.455 0.098 -0.048 -0.102 -120.7 295.9 7.4 13.4
H 0.510 -0.920 -1.868 0.133 0.045 0.042 -161.6 57.5 43.9 8.5
H 0.661 1.308 -0.696 0.153 0.081 0.095 -53.0 63.7 -101.1 6.3
H 2.529 0.055 -1.654 0.027 -0.028 0.031 33.3 -27.7 87.0 -2.2
H 1.376 1.288 1.631 0.028 0.034 0.025 -239.5 -134.4 -139.6 7.4
H -0.398 0.930 1.433 -0.025 -0.097 0.056 -335.3 177.0 37.5 3.3
H 0.635 -0.475 3.070 0.072 -0.055 -0.074 -19.3 192.0 588.7 27.8
H -0.201 -1.393 1.999 0.024 -0.048 0.126 188.4 106.8 -11.6 1.0
H 2.438 -0.718 1.819 -0.090 0.209 0.094 917.4 930.4 -65.3 -52.9

Sum of the work: 675.5 kJ/mol. Energy above the relaxed shape: 654.2 kJ/mol

COC(=O)[C@H]1O[C@H]1c1ccncc1

22
positions, displacements, forces, work
C 1.697 1.782 -2.323 -0.062 -0.001 0.044 351.0 57.6 -263.0 16.7
O 1.610 1.793 -0.957 0.024 -0.054 -0.013 90.4 -7.1 21.9 -1.1
C 0.365 1.705 -0.606 0.052 -0.042 -0.066 145.7 61.3 624.2 18.1
O -0.579 1.654 -1.245 0.053 0.018 0.027 -434.4 -49.1 -419.5 17.6
C 0.250 1.789 0.911 -0.016 0.005 -0.044 -70.9 -139.0 114.6 2.3
O -1.052 1.765 1.542 -0.041 0.055 -0.013 163.1 -112.0 -23.6 6.3
C -0.164 0.586 1.759 -0.012 -0.003 0.038 -155.9 263.4 -406.9 7.2
C -0.567 -0.637 1.094 -0.026 0.054 0.013 -199.8 -129.8 -159.4 1.9
C -1.736 -0.765 0.233 -0.103 0.031 0.004 618.7 -618.7 265.1 40.9
C -1.902 -2.023 -0.368 0.015 0.014 -0.039 -156.4 9.9 -37.6 0.4
N -1.162 -3.118 -0.157 0.045 0.026 -0.059 30.5 10.6 148.4 3.6
C -0.184 -3.025 0.807 -0.018 0.004 0.077 -197.6 274.8 -292.4 8.9
C 0.187 -1.781 1.312 -0.015 0.058 -0.031 -26.5 -92.6 74.7 3.6
H 1.391 0.909 -2.815 0.002 0.075 -0.070 -65.6 -153.2 -3.8 5.7
H 2.777 1.901 -2.606 -0.049 0.026 -0.071 -82.0 -11.3 54.5 0.1
H 1.208 2.561 -2.842 -0.013 -0.034 0.005 -83.6 111.5 8.5 1.3
H 0.930 2.453 1.385 -0.040 -0.013 -0.031 54.1 55.1 26.8 1.9
H 0.248 0.425 2.664 -0.023 -0.072 -0.052 116.5 18.6 293.8 9.6
H -2.189 0.020 -0.012 0.046 -0.049 -0.013 -399.3 580.0 -177.8 22.2
H -2.811 -2.187 -1.021 -0.050 -0.040 -0.023 128.7 29.3 51.2 4.4
H 0.388 -3.869 0.864 -0.010 0.065 -0.051 135.6 -190.8 70.7 8.7
H 1.024 -1.787 1.980 -0.028 0.025 -0.033 37.7 31.4 29.7 0.6

Sum of the work: 180.9 kJ/mol. Energy above the relaxed shape: 175.1 kJ/mol

CS(=O)(=O)CSC(=O)C[C@H]1CO1

22
positions, displacements, forces, work
C -1.831 0.453 1.248 -0.101 -0.092 0.040 691.5 433.7 -362.6 62.1
S -0.887 1.802 2.052 -0.049 0.005 -0.017 356.7 -759.8 -654.6 5.1
O -0.996 2.931 1.351 0.060 -0.120 -0.061 -160.1 743.9 -388.2 37.6
O -1.060 1.656 3.351 0.031 -0.008 -0.122 -175.5 -27.5 1030.2 65.5
C 0.893 1.304 1.798 0.012 -0.046 -0.041 -72.3 137.2 379.5 11.4
S 1.473 1.221 0.205 0.069 -0.136 0.076 99.6 348.6 -231.9 29.1
C 1.156 -0.395 -0.205 -0.140 -0.015 0.001 388.9 345.0 -611.0 30.1
O 0.935 -1.084 0.653 -0.048 0.123 0.037 -272.6 -699.6 558.4 26.2
C 1.604 -0.834 -1.730 -0.009 -0.124 -0.084 26.4 584.2 256.2 47.1
C 0.302 -1.049 -2.345 -0.067 0.069 0.054 745.3 -216.0 -587.3 48.3
C -0.646 -1.880 -1.856 0.045 0.052 -0.042 -366.4 -487.2 321.8 27.7
O -0.764 -0.477 -1.928 0.090 0.036 0.049 -446.6 315.0 147.1 10.8
H -1.487 -0.374 1.618 0.014 0.044 -0.038 128.7 -469.8 223.8 13.7
H -2.736 0.699 1.290 0.042 -0.099 -0.060 -726.2 146.3 68.8 24.6
H -1.484 0.560 0.191 -0.013 -0.007 0.039 -43.6 -35.5 60.5 -1.6
H 0.946 0.302 2.240 -0.101 -0.060 -0.025 37.1 35.1 27.6 3.3
H 1.419 2.168 2.530 -0.015 0.061 0.138 -103.7 -235.6 -211.2 21.0
H 2.104 0.199 -2.205 0.039 0.045 -0.071 -114.7 -256.8 112.1 12.0
H 2.377 -1.537 -1.616 0.043 -0.009 0.041 38.5 -130.0 -29.2 -0.8
H 0.514 -1.179 -3.427 0.023 -0.029 0.049 -79.7 57.6 5.4 1.6
H -0.570 -2.298 -0.794 0.028 -0.037 -0.006 -5.7 76.7 -153.1 1.0
H -1.299 -2.514 -2.504 0.012 0.018 -0.037 54.2 94.2 37.8 -0.5

Sum of the work: 475.1 kJ/mol. Energy above the relaxed shape: 461.1 kJ/mol

CP(C)C/C(=N\O)[Si](C)(C)C

29
positions, displacements, forces, work
C 1.339 0.575 2.494 0.000 0.000 0.000 0.0 -2.2 -2.3 0.0
P 1.433 -0.746 1.225 0.000 0.000 0.000 0.3 0.1 1.9 0.0
C 3.246 -1.031 1.213 0.000 0.000 0.000 0.6 -0.2 2.1 0.0
C 1.319 0.298 -0.305 0.000 0.000 0.000 0.8 -3.5 -1.8 0.0
C -0.076 0.825 -0.474 0.000 0.000 0.000 63.4 56.5 27.1 0.0
N -0.423 2.038 -0.239 0.000 0.000 0.000 -45.0 92.3 12.0 0.0
O 0.607 2.952 0.202 -0.050 0.104 0.011 429.4 -913.1 -101.4 58.8
Si -1.533 -0.277 -0.980 0.000 0.000 0.000 -9.2 -0.1 -0.9 0.0
C -0.834 -1.768 -1.858 0.000 0.000 0.000 3.4 0.9 3.8 0.0
C -2.653 0.692 -2.108 0.000 0.000 0.000 -1.1 3.5 2.2 0.0
C -2.444 -0.803 0.560 0.000 0.000 0.000 0.6 3.1 2.2 0.0
H 0.342 1.014 2.487 0.000 0.000 0.000 -0.9 0.4 0.2 0.0
H 2.069 1.363 2.310 0.000 0.000 0.000 0.2 1.3 0.0 0.0
H 1.513 0.137 3.477 0.000 0.000 0.000 -0.1 0.5 0.3 0.0
H 3.541 -1.523 2.140 0.000 0.000 0.000 -0.7 0.5 -1.3 0.0
H 3.800 -0.096 1.117 0.000 0.000 0.000 0.2 0.3 -0.2 0.0
H 3.509 -1.688 0.386 0.000 0.000 0.000 0.4 -1.1 -0.8 0.0
H 1.555 -0.365 -1.141 0.000 0.000 0.000 1.4 1.3 1.1 0.0
H 2.051 1.105 -0.271 0.000 0.000 0.000 -1.8 4.4 0.6 0.0
H 0.233 3.704 0.279 0.000 0.000 0.000 -443.8 759.4 61.8 0.0
H -0.252 -1.484 -2.735 0.000 0.000 0.000 0.5 0.1 -1.3 0.0
H -0.191 -2.349 -1.192 0.000 0.000 0.000 -0.6 1.0 -1.3 0.0
H -1.640 -2.422 -2.193 0.000 0.000 0.000 -1.4 -0.1 -0.1 0.0
H -2.128 1.006 -3.010 0.000 0.000 0.000 0.7 0.0 -0.6 0.0
H -3.019 1.588 -1.606 0.000 0.000 0.000 1.8 -2.7 -1.1 0.0
H -3.512 0.090 -2.407 0.000 0.000 0.000 -0.2 -0.5 0.0 0.0
H -2.824 0.069 1.095 0.000 0.000 0.000 0.7 -1.9 -1.4 0.0
H -3.292 -1.445 0.313 0.000 0.000 0.000 0.5 0.6 -1.0 0.0
H -1.784 -1.353 1.231 0.000 0.000 0.000 0.1 -0.5 0.3 0.0

Sum of the work: 58.8 kJ/mol. Energy above the relaxed shape: 52.3 kJ/mol